Reaction enthalpies from bond strengths (calculated, gas phase, 298.15 K, bond dissociation enthalpies in kJ/mol, ±2 kJ/mol)

NC(=O)Cn1ncnn1 + ClCl (chlorine) -> NC(=O)Cn1nnc(Cl)n1 + Cl (hydrogen chloride): ΔH -104.0 kJ/mol
  broken: C-H in NC(=O)Cn1ncnn1 508.7, Cl-Cl in ClCl (chlorine) 242.0
  formed: C-Cl in NC(=O)Cn1nnc(Cl)n1 423.6, H-Cl in Cl (hydrogen chloride) 431.1